Isomers (calculated, isolated molecules, 298.15 K, machine-learned potential, ±0.3 kcal/mol)

C10H18N6O5S:

| isomer | enthalpy above the lowest of these (kcal/mol) |
| --- | --- |
| CO[C@@H]1[C@H](CN)C[C@@H](C)[C@@]1(/C=N/O)S(=O)(=O)Nc1nnon1 | 0.9 |
| CO[C@@H]1[C@@H](CN)C[C@@H](C)[C@]1(/C=N\O)S(=O)(=O)Nc1nnon1 | 0.0 |
| CO[C@@H]1[C@H](CN)C[C@@H](C)[C@]1(/C=N\O)S(=O)(=O)Nc1nnon1 | 3.7 |
| CO[C@@H]1[C@@H](CN)C[C@H](C)[C@]1(/C=N\O)S(=O)(=O)Nc1nnon1 | 2.2 |

C9H11NO:

| isomer | enthalpy above the lowest of these (kcal/mol) |
| --- | --- |
| CC(=O)[C@@H]1CCC=C[C@@H]1C#N | 1.6 |
| CC(=O)[C@@H]1CCC=C[C@H]1C#N | 0.0 |

C13H20N2O3S:

| isomer | enthalpy above the lowest of these (kcal/mol) |
| --- | --- |
| C[C@@H]1C[C@@H](/C(=N/O)C(N)=O)C[C@H]1C(=O)[C@@H]1CCSC1 | 0.6 |
| C[C@@H]1C[C@@H](/C(=N/O)C(N)=O)C[C@@H]1C(=O)[C@H]1CCSC1 | 1.7 |
| C[C@@H]1C[C@@H](/C(=N/O)C(N)=O)C[C@H]1C(=O)[C@H]1CCSC1 | 0.0 |
| C[C@@H]1C[C@@H](/C(=N/O)C(N)=O)C[C@@H]1C(=O)[C@@H]1CCSC1 | 0.4 |

C9H13OP:

| isomer | enthalpy above the lowest of these (kcal/mol) |
| --- | --- |
| CP(C)[C@@H]1C[C@H]1c1ccco1 | 0.0 |
| CP(C)[C@@H]1C[C@@H]1c1ccco1 | 2.0 |

C7H14F3N3O3S:

| isomer | enthalpy above the lowest of these (kcal/mol) |
| --- | --- |
| CN(C)[C@@H]1CN[C@@H](S(N)(=O)=O)[C@H]1OC(F)(F)F | 1.1 |
| CN(C)[C@@H]1CN[C@@H](S(N)(=O)=O)[C@@H]1OC(F)(F)F | 2.0 |
| CN(C)[C@@H]1CN[C@H](S(N)(=O)=O)[C@H]1OC(F)(F)F | 0.0 |
| CN(C)[C@@H]1CN[C@H](S(N)(=O)=O)[C@@H]1OC(F)(F)F | 4.2 |

C10H16F3NO2S:

| isomer | enthalpy above the lowest of these (kcal/mol) |
| --- | --- |
| CN(C)[C@@]12OCCC[C@H]1SCO[C@H]2C(F)(F)F | 1.0 |
| CN(C)[C@@]12OCCC[C@@H]1SCO[C@H]2C(F)(F)F | 1.9 |
| CN(C)[C@@]12OCCC[C@H]1SCO[C@@H]2C(F)(F)F | 0.0 |
| CN(C)[C@@]12OCCC[C@@H]1SCO[C@@H]2C(F)(F)F | 1.0 |

C10H18N2O5S:

| isomer | enthalpy above the lowest of these (kcal/mol) |
| --- | --- |
| NS(=O)(=O)COC(=O)[C@@H]1CCC[C@H]2OCNC[C@@H]21 | 2.9 |
| NS(=O)(=O)COC(=O)[C@@H]1CCC[C@H]2OCNC[C@H]21 | 1.5 |
| NS(=O)(=O)COC(=O)[C@@H]1CCC[C@@H]2OCNC[C@@H]21 | 2.1 |
| NS(=O)(=O)COC(=O)[C@@H]1CCC[C@@H]2OCNC[C@H]21 | 0.0 |

C5H8FNO3S:

| isomer | enthalpy above the lowest of these (kcal/mol) |
| --- | --- |
| CS(=O)(=O)[C@@H]1NC(=O)[C@H]1CF | 0.0 |
| CS(=O)(=O)[C@@H]1NC(=O)[C@@H]1CF | 1.1 |